## Calculated electron affinities of radicals (gas phase, 298.15 K, from a machine-learned potential, ±0.5 kcal/mol)

radical: anion; electron affinity (kcal/mol)
- NCN1C=C[N]C=C1: NCN1C=C[N-]C=C1; 17.5
- [NH]CN1C=CNC=C1: [NH-]CN1C=CNC=C1; 31.9